Electron affinities of radicals, computed (gas phase, 298.15 K, ±3 kJ/mol)

radical: anion | electron affinity (kJ/mol)
- COP([O])(=O)OCc1ccc([N+](=O)[O-])cc1: COP(=O)([O-])OCc1ccc([N+](=O)[O-])cc1 | 458